**Geometry and vibrations, computed (gas phase, Å, at the energy minimum)**

C=Cc1cccc(Cc2cc(/C=C\SC)c(C)cc2O)c1, C19H20OS

Vibrational wavenumbers, cm⁻¹: 12, 24, 34, 41, 52, 61, 72, 101, 154, 160, 171, 177, 198, 211, 219, 240, 259, 273, 315, 327, 340, 402, 425, 436, 449, 460, 481, 489, 533, 538, 562, 589, 625, 667, 676, 699, 724, 726, 737, 747, 752, 768, 798, 815, 868, 886, 910, 919, 926, 927, 939, 948, 964, 977, 994, 1002, 1013, 1019, 1026, 1046, 1060, 1102, 1116, 1176, 1186, 1189, 1196, 1208, 1224, 1254, 1264, 1297, 1320, 1326, 1336, 1346, 1347, 1355, 1357, 1395, 1416, 1442, 1468, 1476, 1478, 1487, 1491, 1494, 1503, 1527, 1536, 1615, 1631, 1640, 1648, 1673, 1683, 3030, 3034, 3049, 3079, 3097, 3129, 3140, 3150, 3152, 3153, 3157, 3160, 3167, 3170, 3173, 3186, 3188, 3204, 3245, 3770
Zero-point energy: 883 kJ/mol
Entropy at 298.15 K (vibrations below 60 cm^-1 counted as 60): 631.1 J/(mol K)
Rotational constants (GHz): 0.348, 0.184, 0.142

41
C19H20OS
C -2.61 -4.50 0.47
C -1.86 -3.40 0.35
C -0.71 -3.23 -0.54
C -0.38 -4.15 -1.54
C 0.73 -3.94 -2.35
C 1.52 -2.81 -2.18
C 1.20 -1.87 -1.20
C 2.04 -0.62 -1.01
C 1.21 0.64 -0.97
C 1.16 1.43 0.17
C 0.41 2.61 0.23
C 0.35 3.40 1.47
C 0.36 2.93 2.73
S 0.44 1.26 3.23
C -0.18 1.45 4.91
C -0.29 3.02 -0.91
C -1.10 4.29 -0.91
C -0.26 2.23 -2.05
C 0.47 1.04 -2.08
O 0.43 0.32 -3.24
C 0.08 -2.09 -0.39
H -2.42 -5.40 -0.11
H -3.45 -4.53 1.15
H -2.10 -2.55 0.97
H -0.99 -5.03 -1.69
H 0.97 -4.66 -3.12
H 2.38 -2.65 -2.81
H 2.60 -0.70 -0.08
H 2.77 -0.56 -1.82
H 1.76 1.13 1.02
H 0.27 4.47 1.36
H 0.32 3.64 3.55
H -1.21 1.80 4.91
H -0.14 0.47 5.37
H 0.44 2.14 5.47
H -1.83 4.29 -0.10
H -0.46 5.16 -0.77
H -1.62 4.41 -1.85
H -0.81 2.51 -2.93
H 0.69 -0.59 -3.06
H -0.18 -1.36 0.36

C=Cc1cccc(N)c1[C@H](C)C1CC1, C13H17N

Vibrational wavenumbers, cm⁻¹: 53, 76, 92, 104, 159, 201, 226, 250, 261, 274, 291, 320, 347, 368, 394, 463, 517, 523, 551, 570, 622, 669, 688, 710, 751, 768, 806, 814, 836, 839, 892, 915, 936, 946, 958, 978, 1006, 1023, 1045, 1051, 1078, 1083, 1085, 1112, 1149, 1154, 1184, 1186, 1209, 1228, 1240, 1284, 1314, 1319, 1327, 1348, 1377, 1398, 1419, 1448, 1472, 1497, 1504, 1507, 1516, 1523, 1628, 1642, 1668, 1676, 3038, 3077, 3110, 3132, 3138, 3143, 3146, 3149, 3159, 3166, 3189, 3205, 3224, 3237, 3241, 3557, 3659
Zero-point energy: 708 kJ/mol
Entropy at 298.15 K (vibrations below 60 cm^-1 counted as 60): 476.3 J/(mol K)
Rotational constants (GHz): 0.993, 0.558, 0.403

31
C13H17N
C -0.16 0.69 3.79
C -0.04 -0.02 2.66
C -0.99 0.05 1.54
C -2.36 0.09 1.83
C -3.30 0.14 0.81
C -2.88 0.14 -0.51
C -1.52 0.09 -0.82
N -1.15 0.15 -2.17
C -0.55 0.06 0.20
C 0.93 0.11 -0.12
C 1.32 1.47 -0.69
C 1.40 -1.08 -0.96
C 1.90 -0.94 -2.38
C 2.86 -1.25 -1.26
H 0.54 0.57 4.60
H -0.95 1.41 3.91
H 0.78 -0.72 2.58
H -2.67 0.05 2.87
H -4.35 0.17 1.04
H -3.60 0.17 -1.31
H -1.88 -0.12 -2.80
H -0.29 -0.33 -2.39
H 1.46 0.01 0.83
H 1.11 2.24 0.06
H 2.38 1.52 -0.93
H 0.74 1.71 -1.58
H 0.87 -2.00 -0.75
H 1.67 -1.73 -3.08
H 1.95 0.05 -2.81
H 3.52 -0.46 -0.96
H 3.28 -2.24 -1.21